Computed positions (bohr), relaxed molecules. Atoms in the order of the SMILES, hydrogens last

C1: at (2.388, 2.906, -2.825)
C2: at (3.053, 0.529, -2.313)
C3: at (4.594, -1.027, -4.111)
C4: at (2.362, -0.788, 0.124)
C5: at (0.251, 0.463, 1.563)
N6: at (0.855, 1.647, 3.578)
C7: at (-1.057, 3.005, 5.000)
P8: at (-3.012, 0.380, 0.258)
C9: at (-4.516, -1.666, 2.645)
C10: at (-2.729, -1.961, -2.290)
H11: at (2.951, 3.789, -4.582)
H12: at (1.294, 4.027, -1.515)
H13: at (5.149, 0.061, -5.764)
H14: at (6.297, -1.732, -3.184)
H15: at (3.528, -2.679, -4.737)
H16: at (1.873, -2.749, -0.308)
H17: at (4.014, -0.834, 1.360)
H18: at (-1.621, 1.879, 6.632)
H19: at (-2.744, 3.485, 3.903)
H20: at (-0.215, 4.739, 5.715)
H21: at (-6.362, -2.233, 1.928)
H22: at (-3.400, -3.353, 3.030)
H23: at (-4.804, -0.634, 4.400)
H24: at (-1.973, -3.766, -1.653)
H25: at (-1.557, -1.215, -3.806)
H26: at (-4.620, -2.274, -3.043)

Bonds of each atom but hydrogen, with their lengths:
C1: C2 2.521, H11 2.045, H12 2.042
C2: C1 2.521, C3 2.833, C4 2.855
C3: C2 2.833, H13 2.055, H14 2.063, H15 2.063
C4: C2 2.855, C5 2.845, H16 2.067, H17 2.064
C5: C4 2.845, N6 2.414, P8 3.515
N6: C5 2.414, C7 2.743
C7: N6 2.743, H18 2.061, H19 2.069, H20 2.056
P8: C5 3.515, C9 3.485, C10 3.472
C9: P8 3.485, H21 2.060, H22 2.059, H23 2.056
C10: P8 3.472, H24 2.058, H25 2.056, H26 2.059

Double bonds: C1=C2, C5=N6

C5=N6 Z: P8 and C7 on the same side

SMILES: C=C(C)C/C(=N/C)P(C)C

C1: at (5.837, -1.027, 0.275)
C2: at (3.643, -0.613, 0.729)
C3: at (0.981, -0.103, 1.228)
C4: at (-0.757, -0.374, -1.046)
N5: at (0.204, -1.710, -3.052)
N6: at (-3.027, 0.426, -1.107)
C7: at (-4.025, 1.656, 1.129)
H8: at (7.776, -1.388, -0.085)
H9: at (0.304, -1.381, 2.701)
H10: at (0.782, 1.805, 1.976)
H11: at (-0.842, -1.592, -4.634)
H12: at (2.088, -1.689, -3.285)
H13: at (-3.089, 3.461, 1.504)
H14: at (-6.021, 2.043, 0.837)
H15: at (-3.853, 0.488, 2.828)

Bonds of each atom but hydrogen, with their lengths:
C1: C2 2.278, H8 2.005
C2: C1 2.278, C3 2.756
C3: C2 2.756, C4 2.875, H9 2.064, H10 2.059
C4: C3 2.875, N5 2.595, N6 2.408
N5: C4 2.595, H11 1.900, H12 1.898
N6: C4 2.408, C7 2.740
C7: N6 2.740, H13 2.068, H14 2.054, H15 2.069

Double bond: C4=N6
Triple bond: C1#C2

C4=N6 E: N5 and C7 on opposite sides

SMILES: C#CC/C(N)=N\C